Bonds broken and formed (calculated, isolated molecules, 298.15 K, bond dissociation enthalpies in kcal/mol, ±0.6 kcal/mol)

c1ccc(-c2cnc(C3CC3)cn2)cc1 + N -> Nc1cnc(C2CC2)cn1 + c1ccccc1
Broken: C-C in c1ccc(-c2cnc(C3CC3)cn2)cc1 114.9, N-H in N 107.2
Formed: C-N in Nc1cnc(C2CC2)cn1 104.5, C-H in c1ccccc1 112.6
ΔH = 222.1 - 217.1 = 5.0 kcal/mol

c1cnc(C2CC2)cn1 + CCl -> C + ClC1(c2cnccn2)CC1
Broken: H-C in c1cnc(C2CC2)cn1 101.0, C-Cl in CCl 83.6
Formed: H-C in C 104.7, C-Cl in ClC1(c2cnccn2)CC1 83.1
ΔH = 184.6 - 187.8 = -3.2 kcal/mol